# Computed conformers (isolated molecules, atoms numbered as in the SMILES, hydrogens last, ±0.1 kcal/mol)

## C[S@](=O)CC(=N)CO

| conformer | shape | relative energy (kcal/mol) |
| --- | --- | --- |
| 1 | C1-S2-C4-C5 69°; S2-C4-C5-N6 -94°; C4-C5-C7-O8 -15°; C5-C7-O8-H17 -58°; hydrogen bond O8-H···O3 1.85 Å | 0.00 |
| 2 | C1-S2-C4-C5 49°; S2-C4-C5-N6 -109°; C4-C5-C7-O8 -82°; C5-C7-O8-H17 70°; hydrogen bond O8-H···O3 1.79 Å | 0.88 |
| 3 | C1-S2-C4-C5 174°; S2-C4-C5-N6 108°; C4-C5-C7-O8 -19°; C5-C7-O8-H17 74°; hydrogen bond O8-H···O3 1.87 Å | 1.43 |
| 4 | C1-S2-C4-C5 69°; S2-C4-C5-N6 -93°; C4-C5-C7-O8 -174°; C5-C7-O8-H17 89°; hydrogen bond N6-H···O8 2.23 Å | 1.88 |
| 5 | C1-S2-C4-C5 62°; S2-C4-C5-N6 -97°; C4-C5-C7-O8 178°; C5-C7-O8-H17 158°; hydrogen bond N6-H···O8 2.15 Å | 2.28 |

17
C[S@](=O)CC(=N)CO conformer 1, 0.00 kcal/mol
C -0.135 -0.818 2.230
S -1.386 -0.594 0.972
O -1.163 -1.681 -0.029
C -0.727 0.944 0.242
C 0.557 0.691 -0.491
N 1.655 0.866 0.133
C 0.463 0.234 -1.937
O -0.806 -0.221 -2.317
H 0.854 -0.776 1.781
H -0.327 -1.794 2.670
H -0.252 -0.038 2.980
H -0.573 1.641 1.063
H -1.507 1.296 -0.429
H 2.446 0.636 -0.471
H 0.696 1.089 -2.574
H 1.237 -0.523 -2.099
H -1.034 -0.955 -1.723

17
C[S@](=O)CC(=N)CO conformer 2, 0.88 kcal/mol
C -0.280 1.684 -1.234
S -1.512 0.396 -1.055
O -2.167 0.607 0.271
C -0.382 -1.017 -0.889
C 0.730 -0.853 0.108
N 1.910 -0.723 -0.359
C 0.378 -0.800 1.582
O -0.046 0.490 1.960
H 0.302 1.753 -0.318
H -0.827 2.606 -1.412
H 0.358 1.449 -2.084
H 0.036 -1.188 -1.881
H -1.046 -1.840 -0.622
H 2.578 -0.621 0.406
H -0.383 -1.553 1.812
H 1.273 -1.026 2.160
H -0.921 0.637 1.555

17
C[S@](=O)CC(=N)CO conformer 3, 1.43 kcal/mol
C 1.702 -2.104 0.368
S 1.447 -0.332 0.282
O 1.021 0.094 1.648
C -0.051 -0.410 -0.740
C -0.657 0.957 -0.892
N -0.566 1.526 -2.027
C -1.314 1.576 0.332
O -1.655 0.646 1.327
H 0.822 -2.560 0.816
H 2.574 -2.267 0.996
H 1.883 -2.490 -0.633
H -0.741 -1.091 -0.242
H 0.248 -0.782 -1.718
H -1.025 2.438 -2.006
H -2.231 2.071 0.013
H -0.635 2.342 0.721
H -0.823 0.388 1.755

17
C[S@](=O)CC(=N)CO conformer 4, 1.88 kcal/mol
C 0.522 1.975 -1.306
S 1.538 0.516 -1.096
O 0.896 -0.570 -1.882
C 1.145 0.203 0.662
C -0.276 -0.233 0.838
N -1.176 0.632 1.083
C -0.529 -1.713 0.670
O -1.902 -2.034 0.720
H -0.498 1.762 -0.996
H 0.571 2.217 -2.365
H 0.943 2.786 -0.713
H 1.349 1.123 1.207
H 1.847 -0.573 0.967
H -2.075 0.150 1.159
H -0.063 -2.032 -0.265
H -0.040 -2.244 1.489
H -2.253 -1.967 -0.170

## C[Si](C)(C)[C@H](C(=O)c1ncn[nH]1)c1nnc[nH]1

| conformer | shape | relative energy (kcal/mol) |
| --- | --- | --- |
| 1 | C1-Si2-C5-C6 -40°; Si2-C5-C6-O7 -90°; C5-C6-C8-N9 6°; Si2-C5-C13-N14 -77°; hydrogen bond N17-H···O7 2.10 Å | 0.00 |
| 2 | C1-Si2-C5-C6 -86°; Si2-C5-C6-O7 -92°; C5-C6-C8-N9 6°; Si2-C5-C13-N14 -87°; hydrogen bond N17-H···O7 2.14 Å | 1.69 |
| 3 | C1-Si2-C5-C6 -31°; Si2-C5-C6-O7 94°; C5-C6-C8-N9 -3°; Si2-C5-C13-N14 -93°; hydrogen bond N17-H···N9 1.95 Å | 2.43 |
| 4 | C1-Si2-C5-C6 -58°; Si2-C5-C6-O7 -19°; C5-C6-C8-N9 4°; Si2-C5-C13-N14 18°; hydrogen bond N17-H···N9 2.14 Å | 4.05 |

## FC(F)(F)c1ccc(/C(=C/Br)C2CC2)cc1

| conformer | shape | relative energy (kcal/mol) |
| --- | --- | --- |
| 1 | F1-C2-C5-C6 -104°; C7-C8-C9-C10 -38°; C8-C9-C12-C13 -39° | 0.00 |
| 2 | F1-C2-C5-C6 -89°; C7-C8-C9-C10 -90°; C8-C9-C12-C13 143° | 3.94 |

## FC(F)(F)c1ccc(/C(=C\Br)C2CC2)cc1

| conformer | shape | relative energy (kcal/mol) |
| --- | --- | --- |
| 1 | F1-C2-C5-C6 132°; C7-C8-C9-C10 129°; C8-C9-C12-C13 163° | 0.00 |
| 2 | F1-C2-C5-C6 143°; C7-C8-C9-C10 -60°; C8-C9-C12-C13 -151° | 0.43 |
| 3 | F1-C2-C5-C6 -137°; C7-C8-C9-C10 -63°; C8-C9-C12-C13 -153° | 0.45 |
| 4 | F1-C2-C5-C6 -90°; C7-C8-C9-C10 -91°; C8-C9-C12-C13 -144° | 2.10 |

## C[Si](C)(C)O/N=C/c1cc(/N=N/C2CCCC2)ccc1[N+](=O)[O-]

| conformer | shape | relative energy (kcal/mol) |
| --- | --- | --- |
| 1 | C1-Si2-O5-N6 179°; Si2-O5-N6-C7 -176°; N6-C7-C8-C9 23°; C9-C10-N11-N12 -166°; N11-N12-C13-C14 -127° | 0.00 |
| 2 | C1-Si2-O5-N6 62°; Si2-O5-N6-C7 -179°; N6-C7-C8-C9 19°; C9-C10-N11-N12 175°; N11-N12-C13-C14 -130° | 0.02 |
| 3 | C1-Si2-O5-N6 -61°; Si2-O5-N6-C7 179°; N6-C7-C8-C9 -175°; C9-C10-N11-N12 13°; N11-N12-C13-C14 -125° | 1.27 |
| 4 | C1-Si2-O5-N6 177°; Si2-O5-N6-C7 175°; N6-C7-C8-C9 -162°; C9-C10-N11-N12 -173°; N11-N12-C13-C14 -126° | 1.34 |
| 5 | C1-Si2-O5-N6 65°; Si2-O5-N6-C7 -175°; N6-C7-C8-C9 164°; C9-C10-N11-N12 -175°; N11-N12-C13-C14 -123° | 1.64 |

## O[C@H]([SiH3])[C@H](O)COc1ccccc1

| conformer | shape | relative energy (kcal/mol) |
| --- | --- | --- |
| 1 | H14-O1-C2-Si3 70°; O1-C2-C4-O5 63°; C2-C4-O5-H20 -168°; C2-C4-C6-O7 176°; C4-C6-O7-C8 -176° | 0.00 |
| 2 | H14-O1-C2-Si3 170°; O1-C2-C4-O5 -57°; C2-C4-O5-H20 -176°; C2-C4-C6-O7 176°; C4-C6-O7-C8 -177°; hydrogen bond O1-H···O5 2.20 Å | 0.35 |
| 3 | H14-O1-C2-Si3 -177°; O1-C2-C4-O5 49°; C2-C4-O5-H20 -36°; C2-C4-C6-O7 51°; C4-C6-O7-C8 179°; hydrogen bond O5-H···O1 2.18 Å | 0.43 |
| 4 | H14-O1-C2-Si3 167°; O1-C2-C4-O5 -56°; C2-C4-O5-H20 -77°; C2-C4-C6-O7 60°; C4-C6-O7-C8 179°; hydrogen bond O1-H···O5 2.23 Å | 0.45 |
| 5 | H14-O1-C2-Si3 50°; O1-C2-C4-O5 -55°; C2-C4-O5-H20 41°; C2-C4-C6-O7 -71°; C4-C6-O7-C8 174°; hydrogen bond O5-H···O1 2.22 Å | 1.46 |